**Geometry, calculated (isolated molecules, Å, at the energy minimum)**

31
C8H19O3P
H 1.39 1.17 -1.60
C -0.20 0.24 -0.49
O 0.14 1.70 -4.29
H 0.26 -1.49 -2.61
H -0.64 1.18 -0.14
H -2.07 0.44 -4.00
H 1.07 -1.31 0.29
P -0.45 1.39 -2.98
H -0.89 -2.38 1.48
O -1.77 0.49 -3.09
H -1.96 -0.99 1.31
C -1.16 -1.42 1.91
C 0.70 -0.33 0.60
H 0.48 1.55 2.59
H -1.03 -0.45 -0.69
H 1.82 -1.26 -1.82
H -1.56 -1.59 2.91
H -0.75 0.74 3.57
C 0.55 0.49 -1.80
H 1.41 -2.09 2.55
H -0.92 3.45 -2.75
O -0.90 2.68 -2.17
C -0.37 0.86 2.56
H 0.69 -1.25 3.92
C 1.09 -1.11 2.92
C 0.05 -0.49 1.99
H 1.98 -0.48 2.99
C 1.08 -0.79 -2.45
H 1.57 0.32 0.71
H 1.54 -0.57 -3.41
H -1.15 1.33 1.96
SMILES: C[C@H](CCC(C)(C)C)P(=O)(O)O

17
C4H7NO4S
H -0.21 -1.82 -0.01
H 0.82 2.67 -1.24
H 0.51 1.56 -2.62
O 1.60 -0.78 -1.57
H -0.68 1.20 0.30
C 1.19 1.82 -1.81
H 0.33 -1.98 3.34
O -2.87 -0.57 0.08
H -0.98 0.30 -1.22
H 2.18 2.02 -2.20
S 1.34 0.40 -0.71
O 0.04 -2.10 2.43
C -0.42 0.32 -0.29
C -0.14 -0.88 1.91
O 0.07 0.14 2.50
N -2.12 -1.34 0.62
C -0.65 -0.95 0.49
SMILES: C[S@](=O)C[C@H](N=O)C(=O)O

20
C5H11NO2Si
H -2.91 -1.20 1.23
C -0.66 -2.20 0.02
Si -2.01 -2.37 1.33
C 1.07 1.25 -0.01
H -1.37 -2.40 2.66
H -0.68 -2.07 -1.93
H -0.11 2.83 -0.81
H 1.12 2.24 -1.89
H 2.75 3.31 -0.47
H -2.76 -3.62 1.11
C 0.93 2.51 -0.85
H 0.87 -1.09 1.15
C 0.20 -1.02 0.30
H -0.03 -3.10 0.07
O 1.85 1.19 0.92
N 1.79 3.62 -0.47
H -0.48 0.26 -1.23
C 0.19 0.13 -0.39
H 1.59 3.88 0.48
O -1.34 -2.13 -1.23
SMILES: NCC(=O)/C=C/[C@H](O)[SiH3]

20
C5H11NO2Si
H -1.45 2.75 -0.67
H 2.35 -2.05 2.18
H -1.90 2.21 0.93
C 0.49 1.07 0.28
H 0.57 2.03 0.78
H 0.17 -1.19 -1.34
C -0.86 0.76 -0.23
H 2.89 -1.07 -0.65
H 2.46 0.70 0.76
H -3.57 0.82 -0.10
H 0.14 -2.43 1.29
N -3.20 1.62 -0.59
Si 1.58 -2.38 0.96
H 2.04 -3.67 0.42
C 1.84 -1.03 -0.37
O -1.21 -0.32 -0.68
C -1.86 1.90 -0.12
O 1.11 -1.36 -1.53
H -3.16 1.33 -1.56
C 1.59 0.31 0.24
SMILES: NCC(=O)/C=C\[C@H](O)[SiH3]

20
C7H10O3
H -3.70 -2.08 0.86
H 1.40 1.97 0.66
C -2.14 -0.76 0.37
H -0.13 1.92 1.54
O 3.38 -0.50 -1.54
O -0.22 2.16 -0.52
H -3.76 -1.46 -0.79
C 2.69 -0.23 -0.41
C 0.39 0.07 0.58
H -1.12 1.82 -0.56
C -3.53 -1.20 0.24
O 3.23 0.11 0.61
H -4.21 -0.42 0.57
H 0.85 -0.29 1.50
C -0.99 -0.42 0.49
H 1.05 -1.51 -0.76
H 0.91 0.06 -1.53
C 0.38 1.60 0.63
C 1.21 -0.44 -0.61
H 4.31 -0.37 -1.32
SMILES: CC#C[C@H](CO)CC(=O)O

25
C9H14O2
H 1.21 3.51 2.26
C 0.34 2.17 0.83
H -0.43 -3.12 0.54
H 2.40 0.04 -0.96
C -0.77 -2.79 -0.44
H 0.94 0.84 -1.51
C 0.63 -0.69 -0.06
H 2.28 2.34 0.00
C -2.06 -1.94 -0.49
H 0.38 2.11 2.94
C 1.66 1.54 0.40
C -0.00 -1.61 -1.06
O 0.47 -0.82 1.14
H -1.50 0.06 -1.40
H -2.23 -1.43 0.45
H -2.98 -2.43 -0.80
C 1.45 0.45 -0.63
C 0.33 2.87 2.15
O -0.64 2.09 0.13
H 2.16 1.15 1.29
C -1.37 -1.01 -1.52
H 0.71 -1.83 -1.86
H -0.58 3.45 2.27
H -1.60 -1.30 -2.54
H -0.82 -3.64 -1.13
SMILES: CC(=O)CCC(=O)C1CCC1